Bond strengths, computed (isolated molecules, 298.15 K, from a machine-learned potential, ±0.019 eV):

N#CCCCN

bond,radicals formed,bond dissociation enthalpy (eV)
C-C,[CH2]CC#N + [CH2]N,3.667
C-C,[CH2]C#N + [CH2]CN,3.670
C-N,[CH2]CCC#N + [NH2],3.763
C-H,N#CCC[CH]N + [H],4.011
C-H,N#C[CH]CCN + [H],4.086
N-H,N#CCCC[NH] + [H],4.316
C-H,N#CC[CH]CN + [H],4.384
C-C,[C]#N + [CH2]CCN,5.303

CC(F)CC(F)(F)F

bond,radicals formed,bond dissociation enthalpy (eV)
C-C,C[CH]F + [CH2]C(F)(F)F,4.005
C-C,[CH3] + F[CH]CC(F)(F)F,4.005
C-H,C[C](F)CC(F)(F)F + [H],4.246
C-C,[CH2]C(C)F + F[C](F)F,4.352
C-H,CC(F)[CH]C(F)(F)F + [H],4.473
C-H,[CH2]C(F)CC(F)(F)F + [H],4.491
C-F,C[CH]CC(F)(F)F + [F],4.900
C-F,CC(F)C[C](F)F + [F],5.494